**Reaction enthalpies from bond strengths (calculated, isolated molecules, 298.15 K, bond dissociation enthalpies in kJ/mol, machine-learned potential, ±2 kJ/mol)**

C=CC(C#N)C=O + hydrogen peroxide, OO → water, O + C=CC(O)(C#N)C=O
Broken: H-C in C=CC(C#N)C=O 312, O-O in hydrogen peroxide, OO 210
Formed: H-O in water, O 496, C-O in C=CC(O)(C#N)C=O 291
ΔH = 522 - 787 = -265 kJ/mol